## Geometry of O=C(/C=C\c1ccc(Cl)cc1)OCCO, C11H11ClO3 (computed, isolated molecules, Å, at the energy minimum)

26
C11H11ClO3
C -1.540 -0.867 1.626
O 0.836 0.806 1.240
H 1.261 2.734 0.623
H -0.920 -3.478 -2.137
C 2.657 1.296 -0.170
Cl -0.754 -1.602 -4.259
H -1.420 1.083 -0.295
C -1.116 -0.092 -2.053
C -1.325 -1.012 0.179
H -2.217 -1.595 2.059
C -1.211 -2.295 -0.362
C -0.973 -1.379 -2.560
H 1.237 0.427 -1.159
C -1.022 -2.486 -1.724
H 2.374 2.064 1.830
O -0.047 2.168 2.791
H -1.257 -3.154 0.293
C -1.292 0.083 -0.687
C 1.792 1.838 0.937
C -0.060 1.123 2.188
H -1.090 0.756 -2.721
H 3.154 0.382 0.168
C -1.037 0.047 2.469
O 1.925 1.070 -1.356
H 3.422 2.032 -0.411
H -1.377 0.052 3.495

Rotational constants (GHz): 0.853, 0.334, 0.261